Distorted molecules: calculated positions (pm) and forces (nN, ±0.014); atoms in the order of the SMILES, hydrogens last

# O=C(/C=C/c1ccco1)OCCl

Energy above the relaxed shape: 411 zJ

atom x y z Fx Fy Fz
O1 -81.7 143.7 217.3 -8.962 -1.356 8.755
C2 -2.7 158.7 136.7 -0.027 -8.553 -6.822
C3 18.6 59.6 27.1 8.304 6.157 -2.837
C4 -50.9 -45.2 9.8 -5.983 -5.382 0.373
C5 -48.9 -146.0 -91.6 6.497 2.672 -2.848
C6 -108.9 -260.4 -115.6 1.746 -1.910 -5.573
C7 -52.4 -318.4 -239.7 1.611 0.446 -0.298
C8 57.5 -234.9 -277.3 -12.757 -1.361 11.049
O9 55.8 -129.3 -188.6 -0.333 -0.238 0.744
O10 76.8 251.0 130.2 8.639 12.192 0.244
C11 66.3 355.8 234.5 9.441 -4.672 -1.925
Cl12 157.9 296.0 382.9 -0.639 0.752 -1.490
H13 110.1 81.9 -42.3 -3.008 -0.634 2.013
H14 -133.0 -62.2 78.3 -0.185 0.126 0.478
H15 -192.9 -293.1 -70.1 -3.599 -1.847 2.333
H16 -94.7 -411.4 -288.8 1.530 2.244 1.047
H17 125.0 -231.6 -344.9 6.820 0.099 -7.206
H18 -25.2 356.1 264.9 -8.929 1.086 2.568
H19 116.2 444.9 202.1 -0.166 0.179 -0.606

# O=C(O)C[C@@H]1CC[C@@H]1Cc1ccccc1

Energy above the relaxed shape: 340 zJ

atom x y z Fx Fy Fz
O1 236.2 -103.3 -81.7 -0.033 2.075 -0.279
C2 198.7 11.8 -97.1 -5.011 -3.713 -1.215
O3 257.2 118.0 -56.2 3.315 2.681 2.321
C4 65.2 53.5 -163.3 2.334 -6.776 -3.663
C5 -23.3 -69.4 -192.9 -2.897 3.310 2.139
C6 -159.5 -50.8 -267.7 0.703 1.384 -0.436
C7 -224.8 -145.3 -166.2 -1.011 -3.684 -4.459
C8 -110.7 -117.9 -80.3 4.034 -4.456 10.469
C9 -143.9 -23.0 40.0 -5.872 -0.829 -4.077
C10 -50.9 19.6 138.3 6.351 1.946 0.527
C11 42.4 -68.5 190.3 2.144 1.911 2.249
C12 149.3 -23.4 274.5 -2.138 0.934 -0.308
C13 160.9 107.6 312.1 -2.857 2.254 -2.703
C14 64.4 200.8 249.6 6.809 2.412 4.961
C15 -24.4 160.0 159.4 -1.993 -4.559 0.631
H16 329.7 88.1 1.1 0.231 0.441 -0.224
H17 12.2 129.4 -119.5 -1.445 2.906 2.232
H18 91.3 81.5 -263.2 0.783 1.454 -1.072
H19 23.4 -153.7 -230.9 2.423 -1.917 -1.388
H20 -159.3 -72.6 -373.6 -0.421 -0.010 -0.357
H21 -196.0 49.7 -247.9 -0.081 0.334 -0.538
H22 -216.8 -251.7 -205.6 -0.305 1.841 0.689
H23 -328.2 -130.5 -141.0 -0.402 0.543 0.822
H24 -66.7 -211.9 -18.3 -1.319 2.554 -2.755
H25 -193.1 59.6 -13.5 0.087 0.746 1.077
H26 -226.7 -70.0 97.7 0.274 -0.157 -1.082
H27 51.7 -171.9 171.9 -1.128 -1.674 -0.960
H28 217.6 -91.6 316.1 1.135 -1.663 0.270
H29 242.9 144.4 372.8 -0.455 -0.056 0.107
H30 85.6 310.1 279.2 -1.320 -2.687 -1.361
H31 -91.7 225.0 116.5 -1.935 2.455 -1.618